**Bonds broken and formed (computed, isolated molecules, 298.15 K, bond dissociation enthalpies in kJ/mol, ±2 kJ/mol)**

N#Cc1ncnn1C=O + F -> O=CF + N#Cc1ncn[nH]1; broken C-N in N#Cc1ncnn1C=O 387.6, F-H in F 570.3; formed C-F in O=CF 504.0, N-H in N#Cc1ncn[nH]1 455.6; ΔH 957.9 - 959.6 = -1.7 kJ/mol